Distorted molecules: calculated forces (eV/Å, ±0.009) and positions (Å); atoms in the order of the SMILES, hydrogens last

C=C(C)[C@@](N)(C#N)CP(C)C:

Energy above the relaxed shape: 0.328 eV

atom	Fx (eV/Å)	Fy (eV/Å)	Fz (eV/Å)	x (Å)	y (Å)	z (Å)
C1	-0.833	-1.467	-1.435	-1.590	2.136	-0.854
C2	-2.294	1.090	0.868	-0.933	1.006	-1.227
C3	0.295	0.267	-0.594	-1.651	-0.080	-1.985
C4	2.631	-0.228	-1.014	0.452	0.735	-0.800
N5	0.128	-1.213	1.333	1.274	0.701	-2.093
C6	-1.753	-2.053	-1.536	1.049	1.800	0.056
N7	1.145	1.869	1.460	1.479	2.614	0.720
C8	-0.106	0.122	-0.811	0.665	-0.640	-0.101
P9	0.613	-0.577	0.160	-0.482	-0.962	1.312
C10	-0.045	0.549	0.473	0.192	-2.673	1.635
C11	-0.902	1.280	-0.278	0.406	-0.081	2.656
H12	0.409	0.731	0.583	-1.126	2.902	-0.300
H13	1.141	-0.114	0.419	-2.647	2.285	-1.192
H14	-0.210	-0.225	0.110	-1.015	-0.362	-2.831
H15	0.031	-0.028	0.015	-1.829	-0.953	-1.359
H16	0.402	-0.008	0.294	-2.616	0.264	-2.386
H17	0.016	0.690	-0.164	1.220	1.581	-2.559
H18	-0.747	0.271	-0.151	2.261	0.497	-1.871
H19	-0.478	0.109	-0.157	1.723	-0.744	0.212
H20	0.150	0.440	0.527	0.463	-1.408	-0.883
H21	0.089	0.058	0.052	-0.258	-3.057	2.551
H22	0.248	-0.216	-0.282	-0.154	-3.318	0.839
H23	-0.652	-0.108	-0.247	1.296	-2.667	1.753
H24	0.564	-0.138	-0.041	1.462	-0.269	2.676
H25	0.237	-0.887	-0.019	0.227	1.021	2.580
H26	-0.082	-0.214	0.435	-0.043	-0.386	3.586

O=C/C=C(/c1ccc(C(F)(F)F)cc1)C1CC1:

Energy above the relaxed shape: 1.863 eV

atom	Fx (eV/Å)	Fy (eV/Å)	Fz (eV/Å)	x (Å)	y (Å)	z (Å)
O1	-2.209	-2.282	-2.202	-4.316	-0.742	-2.028
C2	3.709	0.125	3.075	-3.564	-0.034	-1.486
C3	-0.912	-1.230	-2.782	-2.185	-0.542	-0.987
C4	-2.799	2.575	0.377	-1.239	0.146	-0.336
C5	0.567	-1.046	0.034	0.020	-0.368	0.002
C6	2.731	0.238	3.166	0.552	-0.090	1.213
C7	-2.179	3.170	3.008	1.830	-0.644	1.595
C8	3.971	-2.252	-0.563	2.448	-1.474	0.756
C9	-3.133	2.945	1.951	3.828	-2.130	1.130
F10	0.263	-0.911	-0.530	4.525	-1.199	1.854
F11	0.572	-0.808	0.407	3.554	-3.142	1.937
F12	1.171	-0.523	-1.167	4.515	-2.532	0.128
C13	-4.240	1.465	-1.570	1.965	-1.842	-0.449
C14	3.479	-2.389	-1.851	0.655	-1.252	-0.807
C15	-3.533	-3.104	-0.663	-1.565	1.547	0.249
C16	4.226	1.126	-2.638	-0.726	2.642	0.096
C17	-1.325	0.928	2.400	-1.933	2.673	-0.769
H18	-0.282	1.805	0.249	-3.851	0.922	-1.153
H19	-0.188	1.416	1.279	-1.973	-1.550	-1.502
H20	0.301	-0.327	-0.569	0.044	0.563	1.941
H21	-0.952	-0.810	-1.924	2.308	-0.309	2.598
H22	0.061	-0.161	-0.335	2.483	-2.518	-1.093
H23	0.188	-0.027	0.601	0.253	-1.450	-1.812
H24	0.495	-0.039	-0.232	-2.269	1.520	1.091
H25	-0.139	1.437	1.690	-0.531	3.346	0.819
H26	-1.055	0.066	0.418	0.245	2.449	-0.441
H27	1.148	-1.200	-0.772	-2.749	3.388	-0.419
H28	0.066	-0.188	-0.854	-1.839	2.485	-1.801